Computed enthalpies of isomers (gas phase, 298.15 K)

**C7H13NO (±0.19 kcal/mol)**

isomer: relative enthalpy (kcal/mol)
- C=C[C@@H]1CO[C@@H](CN)C1: 0.4
- C=C[C@@H]1CO[C@H](CN)C1: 0.0

**C4H2F3NO (±0.19 kcal/mol)**

- N#C/C=C\OC(F)(F)F: 0.4
- N#C/C=C/OC(F)(F)F: 0.0

**C4H9FO2S2 (±0.4 kcal/mol)**

- CS(=O)(=O)CSCCF: 1.7
- CS[C@@H](F)CS(C)(=O)=O: 0.0

**C4H8BrNO (±0.17 kcal/mol)**

- C/N=C(/CBr)OC: 3.3
- C/N=C(\CBr)OC: 0.0

**C13H21N4O3P (±0.3 kcal/mol)**

- CC(C)C[P@@](C)c1nncc(C(=O)N[C@]2(O)CCCO2)n1: 0.3
- CC(C)C[P@@](C)c1nncc(C(=O)N[C@@]2(O)CCCO2)n1: 0.0

**C10H10N6O2 (±0.8 kcal/mol)**

- CC(=O)n1nc(CO)c(/N=C/c2cnccn2)n1: 8.8
- CC(=O)Nc1cnncc1/N=C/c1c[nH]nc1O: 0.0

**C13H19NO (±0.7 kcal/mol)**

- CON1CCC(Cc2ccccc2)CC1: 59.9
- NC[C@@H](COc1ccccc1)C1CCC1: 48.2
- C=CC[C@@H](CN)Cc1ccc(OC)cc1: 45.6
- CC[C@@H]1CN(Cc2ccccc2)CCO1: 32.3
- CC(C)c1cccc(C(=O)CN(C)C)c1: 29.3
- CCOc1cnc2c(c1C)C[C@@H](C)CC2: 16.9
- CC(=O)NCC(C)(C)Cc1ccccc1: 2.7
- CC(=O)Nc1cccc(CC(C)(C)C)c1: 0.0

**C6H4N6O2 (±0.6 kcal/mol)**

- O=C(Oc1cccnn1)c1nn[nH]n1: 30.4
- O=C(Nc1ncno1)c1cnncn1: 21.0
- O=C(Oc1ncncn1)n1ccnn1: 0.0